Effects of one substituent, computed (isolated molecules, 298.15 K, from a machine-learned potential, ±2 kJ/mol)

Bond dissociation enthalpy

| substituent | molecule | product | bond dissociation enthalpy (kJ/mol) |
| --- | --- | --- | --- |
| methyl | CC#Cc1ccc(C)cc1 | CC#Cc1[c]cc(C)cc1 + [H] | 475 |
| dimethylamino | CC#Cc1ccc(N(C)C)cc1 | CC#Cc1[c]cc(N(C)C)cc1 + [H] | 474 |
| amino | CC#Cc1ccc(N)cc1 | CC#Cc1[c]cc(N)cc1 + [H] | 475 |
| cyclobutyl | CC#Cc1ccc(C2CCC2)cc1 | CC#Cc1[c]cc(C2CCC2)cc1 + [H] | 475 |
| cyclopropyl | CC#Cc1ccc(C2CC2)cc1 | CC#Cc1[c]cc(C2CC2)cc1 + [H] | 475 |

Hydrogenation of the C#C bond to C=C with [H][H]

| substituent | molecule | product | reaction enthalpy (kJ/mol) |
| --- | --- | --- | --- |
| mercapto | CS(=O)(=O)CC#CCS | CS(=O)(=O)CC=CCS | -180 |
| benzyl | CS(=O)(=O)CC#CCCc1ccccc1 | CS(=O)(=O)CC=CCCc1ccccc1 | -169 |
| carbamoyl | CS(=O)(=O)CC#CCC(N)=O | CS(=O)(=O)CC=CCC(N)=O | -171 |
| dimethylamino | CN(C)CC#CCS(C)(=O)=O | CN(C)CC=CCS(C)(=O)=O | -174 |
| hydroxymethyl | CS(=O)(=O)CC#CCCO | CS(=O)(=O)CC=CCCO | -169 |

Proton affinity

| substituent | molecule | product | proton affinity (kJ/mol) |
| --- | --- | --- | --- |
| phenyl | CC(=O)CNC(=O)C(N)c1ccccc1 | CC(=O)CNC(=O)C([NH3+])c1ccccc1 | 956 |
| cyclobutyl | CC(=O)CNC(=O)C(N)C1CCC1 | CC(=O)CNC(=O)C([NH3+])C1CCC1 | 955 |
| hydroxy | CC(=O)CNC(=O)C(N)O | CC(=O)CNC(=O)C([NH3+])O | 913 |
| formyl | CC(=O)CNC(=O)C(N)C=O | CC(=O)CNC(=O)C([NH3+])C=O | 917 |
| aminomethyl | CC(=O)CNC(=O)C(N)CN | CC(=O)CNC(=O)C([NH3+])CN | 961 |